## Geometry, computed (isolated molecules, Å, at the energy minimum)

### FC(F)(F)[C@H]1CC[C@@]2(Cl)CCN[C@H]2C1, C9H13ClF3N

27
C9H13ClF3N
C -0.140 -1.312 0.160
H -1.415 -2.845 -0.120
F 3.391 2.049 -0.037
C -2.125 -1.204 -1.097
C -1.060 -0.327 0.898
C -0.347 0.820 1.596
H 0.350 -0.070 -1.530
Cl -1.955 -1.271 2.163
N -1.024 -2.105 -0.687
C 0.871 -0.564 -0.707
H -3.075 -1.724 -1.001
C -2.060 0.048 -0.191
H 1.545 -1.294 -1.150
H 2.178 -0.007 0.913
H -3.023 0.325 0.230
H 1.210 2.259 1.261
F 2.162 1.803 -1.789
H -2.006 -0.925 -2.143
H -1.081 1.536 1.964
C 2.689 1.152 -0.743
H 0.171 0.418 2.469
C 0.667 1.509 0.687
H 0.389 -1.956 0.864
C 1.633 0.482 0.100
F 3.568 0.268 -1.233
H 0.164 2.031 -0.129
H -1.678 0.905 -0.746

Rotational constants (GHz): 1.248, 0.354, 0.323

### FC(F)(F)[C@H]1CC[C@@]2(Cl)CCN[C@@H]2C1, C9H13ClF3N

27
C9H13ClF3N
H 0.324 2.213 1.969
N -0.016 -1.917 -1.290
C -0.904 -0.617 0.437
C 1.632 2.241 -0.305
H 0.613 0.564 2.475
H -2.875 -1.564 0.335
C 1.542 1.044 0.617
C -1.457 -2.264 -1.205
C -2.097 -1.179 -0.319
C -0.993 0.752 1.075
H 1.844 -1.088 0.529
H -1.345 1.450 0.313
C 0.148 -0.613 -0.662
F 1.828 3.371 0.390
H 0.302 -1.903 -2.247
H -2.517 -0.377 -0.929
H -1.720 0.751 1.886
H -1.563 -3.246 -0.746
F 0.527 2.438 -1.045
C 1.535 -0.293 -0.148
H 2.473 1.100 1.184
H -1.927 -2.296 -2.188
H 2.254 -0.262 -0.965
Cl -0.470 -1.825 1.720
H -0.169 0.200 -1.330
F 2.654 2.133 -1.164
C 0.376 1.185 1.613

Rotational constants (GHz): 1.169, 0.417, 0.380

### C[S@](=O)CP, C2H7OPS

12
C2H7OPS
O -1.154 0.821 1.264
H 1.269 -1.748 0.909
P -0.316 1.582 -1.932
H 0.689 2.403 -1.372
H 1.038 -0.342 -1.283
C 0.082 0.067 -0.951
H 0.397 -1.343 2.412
H -0.702 -0.676 -1.109
H -0.523 -1.877 0.980
C 0.353 -1.332 1.326
S 0.192 0.386 0.824
H -1.324 2.059 -1.068

Rotational constants (GHz): 6.714, 1.799, 1.546

### C=C[C@H](OC/C=C/C)C(C)(C)C, C11H20O

32
C11H20O
H -3.076 0.745 -0.930
H 3.843 -0.464 0.572
H 2.473 -2.574 1.044
H -0.345 -1.579 -3.446
C -3.989 0.927 1.075
H 2.293 -0.602 2.517
C 1.503 -0.195 1.885
H 0.733 -2.576 0.746
C 1.699 -0.654 0.441
H -1.238 -1.648 -1.828
H -0.422 2.977 -0.810
H 0.545 -0.544 2.275
C 1.688 -2.180 0.397
C 0.528 -0.120 -0.401
C -0.664 1.921 -0.703
H -1.004 1.547 -1.674
H 1.526 0.890 1.956
C -0.391 -1.294 -2.404
C -2.897 1.122 0.074
H -0.400 -0.489 0.054
H -4.221 -0.131 1.199
O 0.561 1.303 -0.327
C 3.035 -0.130 -0.081
H 1.388 -0.185 -2.431
H 3.247 -0.502 -1.084
C -1.735 1.726 0.323
H 1.859 -2.552 -0.612
H -3.707 1.333 2.045
H -4.907 1.419 0.751
H -1.522 2.099 1.321
H 3.041 0.958 -0.107
C 0.555 -0.547 -1.839

Rotational constants (GHz): 1.261, 0.541, 0.497

### CC(=O)c1nc(S(N)(=O)=O)no1, C4H5N3O4S

17
C4H5N3O4S
H -0.707 -3.336 -2.635
C 0.156 0.758 0.599
H 1.382 2.566 2.602
O 1.137 -1.604 -2.940
N 0.424 2.769 2.359
N 1.169 1.283 -0.031
C -0.747 -2.608 -1.833
O -1.800 1.920 1.774
C 0.409 -0.515 -0.999
S -0.493 1.470 2.092
H -0.626 -3.093 -0.866
N -0.363 -0.375 0.034
C 0.341 -1.601 -2.034
O -0.224 0.531 3.118
H -1.714 -2.107 -1.816
H 0.306 3.513 1.688
O 1.349 0.428 -1.113

Rotational constants (GHz): 2.190, 0.455, 0.409

### COC(=O)CC(=O)C(=O)Cc1cccs1, C10H10O4S

25
C10H10O4S
O 1.555 2.033 0.923
C 1.183 1.001 -1.192
C -2.481 -0.342 -0.021
H -2.752 -0.451 -1.067
C 2.181 -0.094 -0.895
O 0.668 1.179 -2.271
H 2.990 0.314 -0.291
H 2.574 -0.457 -1.842
H -0.401 3.354 -1.075
H 1.779 -0.589 1.923
C 1.499 -1.187 -0.125
C -1.669 1.831 -0.352
C 1.353 -1.300 1.230
C 0.580 -2.431 1.609
H 0.363 -2.701 2.631
O -2.726 2.177 -0.802
C 0.147 -3.151 0.532
O -1.406 0.598 0.108
C -0.458 2.722 -0.191
C 0.816 1.932 -0.028
H -0.434 -4.058 0.526
H -0.593 3.348 0.689
H -2.095 -1.273 0.379
S 0.674 -2.456 -0.941
H -3.345 0.000 0.543

Rotational constants (GHz): 0.800, 0.451, 0.379